Geometry of O=[N+]([O-])[C@H]1CCC[C@@H]1Br, C5H8BrNO2 (computed, gas phase, Å, at the energy minimum)

17
O=[N+]([O-])[C@H]1CCC[C@@H]1Br
Br -0.424 -0.839 2.627
C -0.217 1.280 0.714
C 1.224 0.940 0.344
H 1.001 0.080 -1.636
H -0.314 1.901 1.600
H 1.746 1.771 -0.123
C 1.088 -0.260 -0.604
C -0.225 -0.968 -0.193
H -0.085 -1.994 0.124
H -1.952 -0.079 0.834
H -0.713 1.778 -0.122
N -1.114 -1.061 -1.400
C -0.870 -0.082 0.878
H 1.931 -0.943 -0.551
H 1.777 0.654 1.238
O -1.833 -0.105 -1.657
O -1.023 -2.074 -2.072

Rotational constants (GHz): 1.918, 0.725, 0.633